## Bond strengths, computed (isolated molecules, 298.15 K, machine-learned potential, ±0.6 kcal/mol)

### CC(C1CSCO1)C1Cc2c(ccc3n[nH]cc23)CO1

bond: radicals formed, bond dissociation enthalpy (kcal/mol)
C-H: CC(C1Cc2c(ccc3n[nH]cc23)[CH]O1)C1CSCO1 + [H] (hydrogen atom), 81.7
C-H: CC(C1[CH]c2c(ccc3n[nH]cc23)CO1)C1CSCO1 + [H] (hydrogen atom), 84.5
C-C: C[CH]C1Cc2c(ccc3n[nH]cc23)CO1 + [CH]1CSCO1, 86.3
C-C: C[CH]C1CSCO1 + [CH]1Cc2c(ccc3n[nH]cc23)CO1, 88.4
C-C: [CH3] (methyl radical) + [CH](C1CSCO1)C1Cc2c(ccc3n[nH]cc23)CO1, 90.5
C-H: CC(C1CS[CH]O1)C1Cc2c(ccc3n[nH]cc23)CO1 + [H] (hydrogen atom), 91.0
C-H: CC(C1[CH]SCO1)C1Cc2c(ccc3n[nH]cc23)CO1 + [H] (hydrogen atom), 92.4
C-H: CC([C]1CSCO1)C1Cc2c(ccc3n[nH]cc23)CO1 + [H] (hydrogen atom), 93.4
N-H: CC(C1CSCO1)C1Cc2c(ccc3c2=C[N]N=3)CO1 + [H] (hydrogen atom), 94.7
C-H: CC([C]1Cc2c(ccc3n[nH]cc23)CO1)C1CSCO1 + [H] (hydrogen atom), 95.9
C-H: C[C](C1CSCO1)C1Cc2c(ccc3n[nH]cc23)CO1 + [H] (hydrogen atom), 98.6
C-H: [CH2]C(C1CSCO1)C1Cc2c(ccc3n[nH]cc23)CO1 + [H] (hydrogen atom), 101.3
C-H: CC(C1CSCO1)C1Cc2c([c]cc3n[nH]cc23)CO1 + [H] (hydrogen atom), 112.5
C-H: CC(C1CSCO1)C1Cc2c(c[c]c3n[nH]cc23)CO1 + [H] (hydrogen atom), 114.4
C-H: CC(C1CSCO1)C1Cc2c(ccc3n[nH][c]c23)CO1 + [H] (hydrogen atom), 119.9

### N#CCNc1ncc2ccccc2c1C(N)=O

C-N: [CH2]C#N + [NH]c1ncc2ccccc2c1C(N)=O, 65.0
C-H: N#C[CH]Nc1ncc2ccccc2c1C(N)=O + [H] (hydrogen atom), 82.1
N-H: N#CC[N]c1ncc2ccccc2c1C(N)=O + [H] (hydrogen atom), 90.1
C-N: N#CCNc1ncc2ccccc2c1[C]=O + [NH2] (amino radical), 95.2
C-C: N#CCNc1[c]c2ccccc2cn1 + N[C]=O, 102.8
C-N: N#CC[NH] + NC(=O)c1[c]ncc2ccccc12, 103.5
C-H: N#CCNc1n[c]c2ccccc2c1C(N)=O + [H] (hydrogen atom), 106.4
C-C: [C]#N + [CH2]Nc1ncc2ccccc2c1C(N)=O, 108.5
C-H: N#CCNc1ncc2ccc[c]c2c1C(N)=O + [H] (hydrogen atom), 109.3
N-H: N#CCNc1ncc2ccccc2c1C([NH])=O + [H] (hydrogen atom), 110.5
C-H: N#CCNc1ncc2cc[c]cc2c1C(N)=O + [H] (hydrogen atom), 112.4
C-H: N#CCNc1ncc2[c]cccc2c1C(N)=O + [H] (hydrogen atom), 113.4
C-H: N#CCNc1ncc2c[c]ccc2c1C(N)=O + [H] (hydrogen atom), 113.7

### CC(=O)Nc1cc2cccc(C(N)=O)c2[nH]1

C-N: C[C]=O (acetyl radical) + [NH]c1cc2cccc(C(N)=O)c2[nH]1, 75.2
N-H: CC(=O)[N]c1cc2cccc(C(N)=O)c2[nH]1 + [H] (hydrogen atom), 85.9
N-H: CC(=O)NC1=Cc2cccc(C(N)=O)c2[N]1 + [H] (hydrogen atom), 86.4
C-C: [CH3] (methyl radical) + NC(=O)c1cccc2cc(N[C]=O)[nH]c12, 89.8
C-H: [CH2]C(=O)Nc1cc2cccc(C(N)=O)c2[nH]1 + [H] (hydrogen atom), 97.7
C-N: CC(=O)Nc1cc2cccc([C]=O)c2[nH]1 + [NH2] (amino radical), 98.3
C-C: CC(=O)Nc1cc2ccc[c]c2[nH]1 + N[C]=O, 104.8
N-H: CC(=O)Nc1cc2cccc(C([NH])=O)c2[nH]1 + [H] (hydrogen atom), 110.3
C-H: CC(=O)Nc1cc2cc[c]c(C(N)=O)c2[nH]1 + [H] (hydrogen atom), 111.3
C-H: CC(=O)Nc1cc2[c]ccc(C(N)=O)c2[nH]1 + [H] (hydrogen atom), 113.0
C-H: CC(=O)Nc1cc2c[c]cc(C(N)=O)c2[nH]1 + [H] (hydrogen atom), 113.1
C-N: CC([NH])=O + NC(=O)c1cccc2c[c][nH]c12, 117.2
C-H: CC(=O)Nc1[c]c2cccc(C(N)=O)c2[nH]1 + [H] (hydrogen atom), 120.6

### C=Cc1cc(C(F)(F)F)no1

C-H: C=[C]c1cc(C(F)(F)F)no1 + [H] (hydrogen atom), 105.9
C-C: C=Cc1c[c]no1 + F[C](F)F, 110.3
C-H: [CH]=Cc1cc(C(F)(F)F)no1 + [H] (hydrogen atom), 112.8
C-F: C=Cc1cc([C](F)F)no1 + [F] (fluorine atom), 120.0
C-H: C=Cc1[c]c(C(F)(F)F)no1 + [H] (hydrogen atom), 122.8
C-C: [CH]=C (vinyl radical) + FC(F)(F)c1c[c]on1, 125.8